# Geometry (computed, gas phase, Å, at the energy minimum)

37
C14H16F2N4S
C 2.426 1.247 -0.522
N 4.817 1.592 -0.714
H -4.957 -3.314 0.899
C 0.716 -1.017 1.376
C -0.020 0.954 0.027
H 3.497 2.907 -0.063
C -1.577 -2.379 0.689
F -0.922 2.678 -1.262
C -1.035 1.444 -0.757
H -0.674 -3.901 1.876
H -3.269 -0.881 -0.900
H 2.026 3.341 -3.610
C 2.128 3.164 -2.543
C -1.399 -1.057 0.194
C -0.584 -2.896 1.482
H 1.051 2.791 0.085
F -5.182 -1.618 2.774
H 1.625 -0.510 1.676
C 1.229 1.737 0.297
C -2.801 -3.191 0.371
C -2.342 -0.394 -0.627
H -2.578 -4.242 0.566
H -3.019 -3.128 -0.698
C -0.220 -0.356 0.531
C -4.050 -1.903 2.111
H 1.503 1.666 1.351
C -4.033 -2.806 1.142
N -2.164 0.825 -1.086
N 0.549 -2.232 1.836
H -3.208 -1.326 2.461
H 3.065 3.607 -2.209
N 3.613 1.903 -0.026
H 5.201 0.760 -0.288
S 2.148 1.374 -2.334
H 1.283 3.619 -2.033
H 4.604 1.372 -1.686
H 2.552 0.171 -0.386
SMILES: CS[C@H](Cc1c(F)ncc2c(C/C=C/F)cncc12)NN

37
C14H16F2N4S
C -1.597 1.140 1.158
N -1.138 4.094 0.438
C -4.133 3.243 -1.331
C 3.205 -3.757 0.289
C 0.902 1.063 1.398
C -0.261 0.494 0.941
H -1.537 1.834 1.995
C -0.100 -0.713 0.216
H 3.301 -0.873 0.447
C -1.193 -1.437 -0.339
H -2.060 4.210 0.854
C 0.200 -3.029 -1.208
H -2.347 0.392 1.416
H 2.613 -4.546 0.732
N -1.140 2.964 -0.423
C 1.340 -2.444 -0.720
C 2.685 -3.085 -0.948
C 2.286 -0.518 0.567
H -3.511 4.127 -1.455
C -2.060 1.903 -0.086
H -5.175 3.550 -1.306
H -0.478 3.912 1.182
F 0.830 2.209 2.089
N -1.058 -2.544 -1.024
H -2.080 1.232 -0.947
H -1.316 3.295 -1.359
C 1.197 -1.237 0.020
C 4.342 -3.457 0.898
F 5.150 -2.481 0.442
H 2.576 -3.830 -1.738
N 2.137 0.604 1.240
H 3.408 -2.350 -1.299
H -2.205 -1.075 -0.204
H -3.986 2.560 -2.166
H 0.264 -3.942 -1.786
H 4.729 -3.930 1.786
S -3.792 2.422 0.235
SMILES: CS[C@H](Cc1c(F)ncc2c(C/C=C\F)cncc12)NN

16
C7H6BrNO
C -0.017 -0.955 1.266
O -0.960 -1.525 1.770
C 0.213 0.833 -2.132
H 0.872 0.939 -2.983
C 1.345 -0.986 1.904
H 1.208 -1.077 2.978
H 1.891 -1.858 1.549
H 1.932 -0.103 1.663
N -0.935 1.500 -2.168
C -1.477 0.550 -0.037
C -0.261 -0.133 0.025
C 0.592 0.019 -1.064
C -1.764 1.350 -1.130
H -2.697 1.895 -1.181
Br 2.237 -0.892 -1.236
H -2.179 0.442 0.777
SMILES: CC(=O)c1ccncc1Br

31
C8H16BN3O3
N 1.862 2.152 -1.487
H -0.923 1.296 1.316
H 1.951 -2.834 -1.360
H -0.272 0.797 -1.609
H 0.280 2.966 -0.522
H 1.497 2.584 -2.329
H -0.160 -3.167 1.861
B 0.805 -2.837 0.209
O 1.763 -3.375 -0.594
H -1.948 -2.234 0.551
H 2.643 2.708 -1.168
C -2.094 -0.121 0.198
H -0.329 -1.669 -1.245
H 2.160 -1.485 2.185
C -1.227 1.141 0.278
C 0.041 0.959 -0.567
H -1.041 -1.235 1.687
H -2.437 -0.244 -0.832
C -2.587 3.277 -0.571
C 0.830 -0.278 -0.136
C -0.034 -1.544 -0.194
N 0.877 2.149 -0.450
C -1.976 2.317 -0.169
H 1.682 -0.370 -0.818
C -1.309 -1.351 0.633
O 2.414 -0.983 1.407
H -2.980 0.015 0.818
N 1.319 -0.066 1.226
H 1.763 0.847 1.231
O 0.568 -3.535 1.361
H -3.138 4.119 -0.909
SMILES: C#C[C@H]1CC[C@H](B(O)O)[C@H](NO)[C@@H]1NN

31
C8H16BN3O3
H 2.363 0.841 1.992
H -2.223 -0.950 0.110
H 1.393 -1.099 1.228
H -1.014 -4.726 2.308
C 0.827 0.405 -0.201
O 2.663 1.100 1.107
H -1.074 1.393 -0.233
O -1.022 2.930 -2.366
H 0.416 1.478 2.729
C -0.396 0.928 -0.957
O 1.114 2.068 -2.747
N 1.430 1.529 0.514
H 0.431 -2.197 -0.694
C -0.257 -1.835 0.078
H -2.052 0.150 -2.110
B -0.066 2.015 -2.054
H -0.531 -0.668 -2.418
C 0.470 -0.697 0.813
H 1.544 -0.041 -0.911
N 0.504 0.481 2.889
C -0.546 -2.958 0.968
H 1.737 2.226 -0.155
H 1.735 1.379 -2.506
C -1.516 -1.328 -0.632
H -2.005 -2.161 -1.137
H -1.078 0.342 1.649
C -1.153 -0.235 -1.627
C -0.796 -3.902 1.675
H 0.159 0.264 3.814
H -0.747 3.511 -3.079
N -0.310 -0.243 1.954
SMILES: C#C[C@H]1CC[C@H](B(O)O)[C@@H](NO)[C@H]1NN

31
C8H16BN3O3
C -0.008 -0.656 0.592
C 0.153 1.997 -0.662
O -0.992 0.311 3.888
H 1.339 -0.013 4.235
H -0.475 -1.685 -2.517
C -0.332 0.609 1.387
H 1.519 1.630 0.962
H 0.199 2.710 1.368
C 0.244 0.881 -2.879
N -0.688 -1.810 1.176
O 1.266 0.165 3.295
H 1.518 -2.952 -1.826
C 0.449 1.799 0.819
C 0.020 0.975 -4.062
C -0.298 -0.485 -0.900
H -2.447 -1.866 1.877
B -0.029 0.344 2.914
H 1.550 0.510 -1.304
C 0.487 0.724 -1.446
H 0.728 2.831 -1.065
H -1.367 -0.295 -1.026
H -0.501 -2.585 0.545
H -0.169 1.084 -5.101
N -0.031 -1.733 -1.608
O -2.115 -1.614 1.013
H -1.869 0.453 3.534
H 1.055 -0.888 0.705
H -1.400 0.811 1.250
H -0.904 2.234 -0.804
N 1.377 -1.955 -1.753
H 1.721 -1.531 -2.609
SMILES: C#C[C@H]1CC[C@H](B(O)O)[C@@H](NO)[C@@H]1NN